**Computed proton affinities (isolated molecules, 298.15 K, ±2 kJ/mol)**

Sc1nc(-c2ccccc2)c[nH]1

ion formed: atom; proton affinity (kJ/mol)
- Sc1[nH]cc(-c2ccccc2)[nH+]1: N; 956
- [SH2+]c1nc(-c2ccccc2)c[nH]1: S; 766

C=CCC(=O)ON=C

- C=CCC(=[OH+])ON=C: O; 852
- C=CCC(=O)O[NH+]=C: N; 850